Geometry (computed, isolated molecules, Å, at the energy minimum)

**CCO[C@H]1CCC[C@H](/C=N/c2cc[nH]n2)C1, C12H19N3O**

Rotational constants (GHz): 1.048, 0.220, 0.196

35
C12H19N3O
C -0.380 -0.968 -0.254
C 3.664 -2.619 0.130
H 1.922 -3.283 -0.957
N -1.913 4.886 -1.768
H 3.984 -1.760 0.717
H -1.105 2.585 -3.887
H -1.081 -1.299 3.591
C -1.342 3.214 -3.049
H 0.941 0.280 0.881
H -0.205 -3.114 -0.194
O 1.410 -2.288 0.770
H -0.691 0.964 2.599
H -1.880 5.231 -3.863
N -0.985 1.596 -1.187
H -1.963 0.101 1.744
H -0.286 2.447 0.557
C -1.318 2.863 -1.683
C -0.725 -2.401 1.771
H 2.188 -1.536 -0.995
H -1.444 -1.020 -0.499
C 0.022 -2.258 0.455
H -0.400 -3.316 2.268
H -1.790 -2.505 1.549
H 0.550 -1.147 2.954
C -1.725 4.534 -3.059
H 3.731 -3.507 0.756
C -0.889 0.101 1.960
C -0.503 -1.191 2.672
H 4.342 -2.734 -0.715
H 0.141 -0.858 -1.204
C -0.475 1.537 -0.021
C 2.249 -2.424 -0.358
N -1.677 3.883 -0.904
C -0.127 0.241 0.635
H -2.240 5.764 -1.413

**CCO[C@H]1CCC[C@@H](/C=N/c2cc[nH]n2)C1, C12H19N3O**

Rotational constants (GHz): 0.911, 0.216, 0.183

35
C12H19N3O
C 0.885 -5.628 -0.550
H -0.143 2.379 1.232
H -1.685 3.550 -0.275
N -0.129 -4.335 0.990
H -1.546 -2.309 1.064
C -0.790 -1.670 0.597
H 1.469 -3.964 -1.876
H 0.143 0.368 -1.040
H 3.027 3.617 -1.694
C -1.008 -0.193 0.688
H 2.488 4.896 -0.603
N 0.215 -2.173 -0.003
H 1.971 3.187 1.146
C -2.635 1.672 0.246
H -1.034 0.051 1.759
H 1.059 0.342 0.453
C -2.379 0.175 0.111
H 1.228 -6.557 -0.968
C 0.997 -4.329 -0.983
H -1.498 2.286 -1.483
H -3.596 1.932 -0.197
C 0.340 -3.568 0.007
O 0.797 2.895 -0.520
C -1.521 2.481 -0.407
H 2.529 1.913 0.053
H -0.003 -6.344 1.236
H -2.697 1.929 1.308
C -0.165 2.111 0.164
C 0.097 0.617 0.023
H 3.928 3.944 -0.208
C 2.072 2.906 0.090
H -3.163 -0.395 0.613
H -2.400 -0.107 -0.946
N 0.212 -5.583 0.622
C 2.932 3.903 -0.648

**CCO[C@H]1CCC[C@@H](/C=N\c2cc[nH]n2)C1, C12H19N3O**

Rotational constants (GHz): 0.727, 0.323, 0.251

35
C12H19N3O
C -1.959 -2.776 -3.219
C 1.885 -0.663 2.064
H -0.979 0.952 1.807
H 0.028 -1.018 3.096
H -1.014 -0.945 -3.716
N -1.493 -1.130 -1.752
H 2.407 -1.058 1.188
H -2.129 -1.586 2.132
C 0.446 3.164 -0.542
C 1.696 3.377 -1.375
C 0.863 1.224 0.765
C -0.505 0.569 0.898
H -0.056 4.114 -0.366
H 1.439 3.812 -2.341
H 2.731 1.318 1.804
C 0.520 -1.335 2.170
H 2.377 4.051 -0.859
H 0.092 -1.306 0.056
H -1.140 0.826 0.050
H 2.496 -0.912 2.932
C 1.754 0.851 1.934
H -0.259 2.510 -1.064
C -2.434 -3.184 -1.997
H 0.633 -2.419 2.223
H -1.973 -3.242 -4.188
C -1.724 -1.578 1.119
N -2.478 -2.099 0.232
O 0.751 2.638 0.739
H -2.942 -4.098 -1.753
H 1.312 1.270 2.842
H 1.332 0.873 -0.164
C -0.367 -0.956 0.983
C -2.111 -2.128 -1.116
H 2.215 2.437 -1.555
N -1.416 -1.553 -3.028